## Vibrations of CO[C@H]1CC[C@@H](c2ccc(C)cc2)C1=O, C13H16O2, calculated (gas phase, harmonic)

Vibrational wavenumbers, cm⁻¹: 26, 35, 42, 66, 111, 124, 162, 178, 212, 239, 284, 315, 347, 358, 409, 414, 475, 509, 542, 580, 629, 653, 672, 732, 783, 823, 838, 849, 855, 895, 922, 952, 965, 986, 992, 1008, 1041, 1046, 1065, 1089, 1129, 1133, 1156, 1182, 1194, 1203, 1206, 1215, 1237, 1243, 1280, 1296, 1314, 1328, 1340, 1345, 1364, 1372, 1417, 1446, 1482, 1482, 1497, 1500, 1502, 1505, 1520, 1556, 1623, 1666, 1795, 3014, 3029, 3038, 3044, 3056, 3074, 3084, 3105, 3119, 3126, 3128, 3144, 3159, 3166, 3177, 3183
Zero-point energy: 165.0 kcal/mol
Entropy at 298.15 K (vibrations below 60 cm^-1 counted as 60): 502.9 J/(mol K)
Rotational constants (GHz): 1.225, 0.352, 0.323